Distorted molecules, calculated positions (bohr), displacements from the relaxed shape (bohr), forces (hartree/bohr, ±0.00018) and work on the way back, half of force times distance (hartree). Atoms in the order of the SMILES, hydrogens last

## C=C[C@@H](O/C=C\OC(F)(F)F)[N+](=O)[O-]

atom x y z dx dy dz Fx Fy Fz work
C1 2.670 -0.634 5.860 0.123 -0.331 -0.162 -0.0626 0.0297 -0.0114 0.0078
C2 0.253 -0.620 4.703 -0.114 -0.139 -0.084 0.0777 -0.0291 0.0872 0.0061
C3 0.086 -0.321 2.103 -0.036 -0.233 0.103 -0.1790 0.0681 -0.0502 0.0073
O4 2.068 0.313 1.111 -0.393 -0.034 0.183 0.1957 0.0682 -0.1245 0.0510
C5 2.452 1.414 -1.519 -0.177 0.147 -0.052 0.0564 -0.0125 0.0538 0.0073
C6 0.766 1.563 -3.383 -0.103 -0.113 -0.171 0.0340 0.0308 0.0034 0.0038
O7 -1.702 1.207 -2.966 -0.014 -0.036 -0.157 0.0017 0.0074 0.0436 0.0036
C8 -3.053 0.514 -4.954 -0.050 -0.001 -0.073 -0.0081 0.0547 0.0430 0.0014
F9 -2.398 -1.477 -5.812 -0.288 0.131 0.058 0.0684 -0.1635 -0.0627 0.0224
F10 -5.303 0.244 -4.278 0.060 0.071 -0.083 -0.0914 0.0113 0.0351 0.0038
F11 -2.869 2.105 -6.717 0.059 -0.169 -0.028 0.0003 0.0779 -0.0634 0.0057
N12 -0.966 -2.571 0.655 0.100 -0.075 -0.247 -0.1125 0.0298 0.1087 0.0202
O13 -3.310 -2.898 1.480 -0.043 -0.061 -0.017 0.0614 -0.0122 -0.0472 0.0005
O14 0.419 -3.861 -0.451 0.195 -0.011 -0.033 0.0213 -0.0421 -0.0438 -0.0030
H15 2.429 -0.669 7.878 -0.184 -0.074 -0.161 0.0118 -0.0064 0.0073 0.0014
H16 4.420 0.223 5.107 0.135 0.085 0.055 -0.0154 -0.0174 -0.0019 0.0018
H17 -1.377 -1.034 5.858 0.007 -0.107 0.120 -0.0008 -0.0017 -0.0053 0.0002
H18 -1.438 1.527 1.655 -0.185 0.159 0.116 0.0202 -0.0575 0.0158 0.0055
H19 4.714 2.063 -1.685 0.157 0.341 0.249 -0.0755 -0.0231 0.0040 0.0094
H20 1.332 2.607 -5.100 -0.055 0.147 -0.081 -0.0037 -0.0125 0.0084 0.0012

Sum of the work: 0.1574 hartree. Energy above the relaxed shape: 0.1590 hartree

## CN(C)CC(=O)OC(=O)CCO

atom x y z dx dy dz Fx Fy Fz work
C1 1.386 3.136 2.698 -0.009 0.002 -0.144 0.0084 -0.0269 0.0917 0.0067
N2 1.667 0.658 1.606 -0.017 -0.006 -0.067 0.0115 -0.0126 0.0146 0.0005
C3 2.129 -1.333 3.644 0.039 -0.036 0.091 -0.0647 -0.0240 -0.1267 0.0066
C4 3.635 0.689 -0.277 -0.066 -0.007 -0.101 0.0536 0.0076 0.0162 0.0026
C5 2.976 2.244 -2.634 0.072 0.223 -0.046 -0.0516 -0.0943 0.0566 0.0137
O6 4.393 3.327 -3.854 0.148 0.035 0.016 0.0444 0.0535 -0.0483 -0.0038
O7 0.456 1.892 -3.201 0.095 0.065 -0.036 -0.0186 0.0127 -0.0140 0.0002
C8 -0.790 -0.355 -2.649 0.076 0.031 -0.046 -0.0188 0.0242 0.0187 0.0008
O9 0.180 -2.357 -2.887 0.030 0.053 -0.108 0.0093 -0.0191 -0.0055 0.0001
C10 -3.591 0.095 -1.929 0.003 0.036 0.079 0.0241 -0.0046 0.0078 -0.0003
C11 -4.863 -2.338 -1.045 0.036 0.023 0.140 -0.0126 -0.0139 -0.0514 0.0040
O12 -4.992 -4.174 -3.150 -0.014 0.006 -0.016 0.0151 0.0106 0.0157 0.0002
H13 -0.221 3.008 4.168 -0.017 -0.091 0.034 0.0205 0.0085 -0.0271 0.0010
H14 3.121 3.748 3.905 0.031 0.043 0.007 -0.0204 -0.0110 -0.0183 0.0006
H15 1.132 4.574 1.421 0.105 0.023 0.028 -0.0136 0.0298 -0.0352 0.0009
H16 2.136 -3.206 2.534 -0.011 -0.076 -0.085 0.0032 0.0261 0.0205 0.0019
H17 3.682 -1.131 4.621 -0.173 -0.102 0.007 0.0878 0.0157 0.0499 0.0082
H18 0.555 -1.354 4.787 0.029 -0.065 -0.102 -0.0346 0.0009 0.0273 0.0019
H19 4.241 -1.303 -0.694 0.047 -0.064 -0.015 -0.0109 0.0214 -0.0064 0.0009
H20 5.491 1.686 0.343 0.076 0.031 -0.140 -0.0255 -0.0148 0.0004 0.0012
H21 -3.714 1.529 -0.413 -0.019 0.023 0.132 0.0032 -0.0029 -0.0124 0.0009
H22 -4.380 0.775 -3.698 0.113 -0.048 0.002 -0.0107 0.0031 0.0028 0.0007
H23 -3.998 -3.239 0.522 -0.041 -0.125 0.028 0.0141 -0.0026 0.0163 -0.0001
H24 -6.847 -2.024 -0.588 0.005 -0.073 0.102 0.0029 0.0043 0.0003 0.0001
H25 -3.256 -4.709 -3.522 -0.001 -0.064 -0.048 -0.0160 0.0082 0.0065 0.0004

Sum of the work: 0.0499 hartree. Energy above the relaxed shape: 0.0493 hartree

## CC(=O)O[C@@H](C[C@@H]1CO1)c1cccs1

atom x y z dx dy dz Fx Fy Fz work
C1 -5.986 -1.384 -4.048 0.023 0.057 0.016 -0.0332 -0.1044 -0.0049 0.0034
C2 -3.347 -1.222 -3.552 -0.107 -0.019 -0.033 0.0784 0.0086 0.0384 0.0049
O3 -1.602 -2.319 -4.553 -0.033 -0.078 0.106 -0.0162 0.0002 -0.0112 0.0003
O4 -2.833 0.298 -1.507 0.012 -0.055 0.025 -0.0153 0.0032 -0.0122 0.0003
C5 -0.113 0.637 -0.672 0.139 0.052 0.042 -0.0784 -0.0485 -0.0204 0.0071
C6 -0.284 3.040 0.541 -0.176 -0.037 -0.166 0.0818 -0.0073 0.1269 0.0176
C7 2.582 3.611 1.616 0.046 0.014 0.031 -0.0556 0.0008 -0.0359 0.0018
C8 3.691 6.118 1.373 0.067 -0.010 -0.085 0.0152 0.0076 0.0489 0.0016
O9 4.318 4.163 -0.323 0.028 -0.085 0.045 0.0115 0.0094 -0.0170 0.0006
C10 0.424 -1.697 0.744 -0.084 -0.048 -0.093 -0.0165 0.0456 0.0262 0.0016
C11 2.241 -3.281 0.309 -0.122 0.082 0.007 0.1011 -0.0778 -0.0419 0.0095
C12 2.787 -5.256 2.326 0.133 -0.034 0.107 -0.0637 0.0691 -0.0330 0.0072
C13 0.974 -4.886 4.126 -0.024 -0.001 -0.042 0.0116 -0.0029 0.0138 0.0004
S14 -0.903 -2.236 3.621 0.003 0.075 -0.074 -0.0088 -0.0160 0.0204 0.0014
H15 -6.302 -2.605 -5.803 -0.026 -0.033 -0.052 0.0041 0.0129 0.0292 0.0010
H16 -6.853 0.239 -4.375 -0.013 -0.183 -0.067 -0.0314 0.0800 -0.0138 0.0067
H17 -7.056 -2.191 -2.344 -0.118 0.145 0.119 0.0197 0.0056 -0.0250 0.0022
H18 0.877 0.657 -2.344 -0.086 0.009 0.031 0.0315 0.0017 -0.0353 0.0019
H19 -0.598 4.548 -0.545 0.129 -0.039 0.006 -0.0250 0.0527 -0.0475 0.0028
H20 -1.372 3.008 2.372 0.015 -0.015 0.047 -0.0004 0.0006 -0.0254 0.0006
H21 3.266 2.239 2.859 -0.033 -0.052 -0.110 0.0089 -0.0152 0.0252 0.0011
H22 2.538 7.703 0.828 0.051 0.039 0.098 -0.0028 -0.0005 -0.0131 0.0007
H23 5.126 6.683 2.863 -0.002 0.033 0.122 -0.0120 -0.0100 -0.0250 0.0017
H24 3.393 -3.225 -1.575 -0.064 0.062 -0.156 -0.0227 0.0004 0.0398 0.0024
H25 4.047 -6.747 2.181 0.038 -0.006 0.035 0.0219 -0.0224 -0.0014 -0.0005
H26 0.781 -5.999 5.852 0.002 0.019 0.008 -0.0040 0.0065 -0.0059 0.0000

Sum of the work: 0.0785 hartree. Energy above the relaxed shape: 0.0803 hartree

## C/N=C/CC(C)(C)C

atom x y z dx dy dz Fx Fy Fz work
C1 -1.256 -3.612 -5.401 0.223 -0.097 0.092 -0.1749 0.0109 -0.0209 0.0210
N2 -2.144 -1.698 -3.645 -0.037 -0.072 -0.034 0.0566 0.0246 0.0145 0.0022
C3 -0.255 -0.359 -2.837 0.046 -0.072 -0.067 -0.0484 0.0310 0.0438 0.0037
C4 -0.716 1.848 -0.669 -0.010 0.139 0.146 0.0055 -0.0327 -0.0848 0.0085
C5 0.442 1.172 1.851 0.080 0.126 0.038 -0.0727 -0.0277 -0.0594 0.0058
C6 -1.066 -1.072 2.640 -0.033 0.166 -0.249 0.0014 -0.0105 0.1291 0.0170
C7 0.111 3.308 3.375 0.163 -0.010 -0.164 -0.0910 0.0538 0.0616 0.0127
C8 2.985 0.593 1.528 -0.202 0.117 -0.130 0.1152 -0.0413 0.0774 0.0191
H9 0.484 -3.594 -5.957 -0.051 -0.044 0.016 0.1101 0.0000 -0.0230 0.0030
H10 -2.550 -3.147 -7.264 0.021 0.001 -0.063 0.0318 -0.0213 0.0402 0.0009
H11 -2.008 -5.333 -4.555 0.032 0.034 0.241 0.0099 -0.0080 -0.0116 0.0014
H12 1.674 -0.570 -3.458 0.040 -0.002 0.001 0.0076 -0.0050 -0.0055 -0.0002
H13 -2.781 2.116 -0.758 -0.050 0.061 -0.096 0.0106 0.0040 0.0095 0.0006
H14 0.327 3.429 -1.518 0.129 -0.027 -0.058 -0.0080 0.0056 0.0052 0.0007
H15 -3.046 -0.838 3.211 0.003 0.013 0.150 0.0012 0.0154 -0.0144 0.0010
H16 -1.016 -2.646 1.501 -0.204 0.243 -0.177 0.0091 -0.0327 -0.0287 0.0024
H17 -0.352 -1.751 4.839 -0.052 -0.047 0.081 -0.0088 0.0129 -0.0601 0.0025
H18 0.529 3.154 5.311 -0.102 0.236 -0.132 0.0155 -0.0151 0.0284 0.0044
H19 0.945 5.022 2.866 -0.009 0.047 0.031 0.0160 0.0241 -0.0217 -0.0002
H20 -2.063 3.685 3.537 -0.009 -0.108 -0.129 0.0349 0.0004 -0.0072 -0.0003
H21 3.566 -1.140 0.647 0.005 0.085 0.089 -0.0048 -0.0072 -0.0097 0.0007
H22 4.336 2.003 1.139 0.120 -0.039 0.343 0.0040 0.0288 -0.0282 0.0052
H23 3.855 0.394 3.624 -0.098 0.218 0.075 -0.0209 -0.0098 -0.0345 0.0013

Sum of the work: 0.1135 hartree. Energy above the relaxed shape: 0.1173 hartree